Computed bond strengths of CC(=O)OC=CC[SiH3] (isolated molecules, 298.15 K, machine-learned potential, ±0.5 kcal/mol):

{"bond": "C-H", "radicals_formed": "CC(=O)O[C]=CC[SiH3] + [H] (hydrogen atom)", "bond_dissociation_enthalpy_kcal_per_mol": 113.8}
{"bond": "C-H", "radicals_formed": "CC(=O)OC=[C]C[SiH3] + [H] (hydrogen atom)", "bond_dissociation_enthalpy_kcal_per_mol": 110.3}
{"bond": "C-C", "radicals_formed": "[CH]=COC(C)=O + [CH2][SiH3]", "bond_dissociation_enthalpy_kcal_per_mol": 102.1}
{"bond": "C-O", "radicals_formed": "CC([O])=O + [CH]=CC[SiH3]", "bond_dissociation_enthalpy_kcal_per_mol": 101.0}
{"bond": "C-H", "radicals_formed": "[CH2]C(=O)OC=CC[SiH3] + [H] (hydrogen atom)", "bond_dissociation_enthalpy_kcal_per_mol": 98.3}
{"bond": "C-C", "radicals_formed": "[CH3] (methyl radical) + O=[C]OC=CC[SiH3]", "bond_dissociation_enthalpy_kcal_per_mol": 95.4}
{"bond": "Si-H", "radicals_formed": "CC(=O)OC=CC[SiH2] + [H] (hydrogen atom)", "bond_dissociation_enthalpy_kcal_per_mol": 92.8}
{"bond": "C-H", "radicals_formed": "CC(=O)OC=C[CH][SiH3] + [H] (hydrogen atom)", "bond_dissociation_enthalpy_kcal_per_mol": 84.4}
{"bond": "C-O", "radicals_formed": "C[C]=O (acetyl radical) + [O]C=CC[SiH3]", "bond_dissociation_enthalpy_kcal_per_mol": 71.6}
{"bond": "C-Si", "radicals_formed": "[CH2]C=COC(C)=O + [SiH3]", "bond_dissociation_enthalpy_kcal_per_mol": 71.6}